Relaxed molecules, calculated positions (Å). Atoms in the order of the SMILES, hydrogens last

## CC#CC[C@H](O)[C@@H](O)C#N

C1: at (1.954, 2.102, -1.841)
C2: at (1.229, 1.538, -0.706)
C3: at (0.618, 1.111, 0.244)
C4: at (-0.093, 0.497, 1.366)
C5: at (-0.348, -0.985, 1.102)
O6: at (0.845, -1.674, 0.779)
C7: at (-1.346, -1.223, -0.041)
O8: at (-1.454, -2.596, -0.320)
C9: at (-2.672, -0.711, 0.331)
N10: at (-3.680, -0.249, 0.657)
H11: at (1.836, 1.476, -2.724)
H12: at (1.575, 3.094, -2.078)
H13: at (3.015, 2.185, -1.620)
H14: at (-1.041, 1.006, 1.545)
H15: at (0.504, 0.587, 2.272)
H16: at (-0.742, -1.459, 2.000)
H17: at (1.365, -1.093, 0.209)
H18: at (-1.008, -0.664, -0.921)
H19: at (-0.555, -2.938, -0.254)

## C/N=C(/O)CSC

C1: at (-0.629, 1.979, -1.196)
N2: at (0.435, 1.009, -1.391)
C3: at (0.289, -0.151, -0.911)
O4: at (1.281, -1.064, -1.064)
C5: at (-0.861, -0.715, -0.133)
S6: at (-0.812, -0.247, 1.615)
C7: at (0.704, -1.082, 2.114)
H8: at (-1.587, 1.621, -1.579)
H9: at (-0.754, 2.220, -0.139)
H10: at (-0.373, 2.889, -1.730)
H11: at (1.974, -0.608, -1.560)
H12: at (-1.800, -0.315, -0.511)
H13: at (-0.875, -1.799, -0.223)
H14: at (0.812, -0.908, 3.182)
H15: at (0.632, -2.152, 1.929)
H16: at (1.566, -0.675, 1.594)

## CC#C/C=N\OC(=O)CB(O)O

C1: at (2.137, 0.174, -2.625)
C2: at (1.019, 0.957, -2.116)
C3: at (0.089, 1.585, -1.666)
C4: at (-0.981, 2.319, -1.083)
N5: at (-1.699, 1.937, -0.089)
O6: at (-1.313, 0.633, 0.279)
C7: at (-1.618, 0.317, 1.589)
O8: at (-2.065, 1.089, 2.377)
C9: at (-1.251, -1.118, 1.818)
B10: at (0.273, -1.502, 1.521)
O11: at (0.990, -0.959, 0.509)
O12: at (0.909, -2.455, 2.255)
H13: at (2.974, 0.823, -2.874)
H14: at (2.457, -0.544, -1.871)
H15: at (1.841, -0.369, -3.519)
H16: at (-1.237, 3.298, -1.465)
H17: at (-1.549, -1.369, 2.833)
H18: at (-1.852, -1.724, 1.133)
H19: at (0.495, -0.292, 0.022)
H20: at (0.379, -2.800, 2.972)